**Calculated bond strengths (isolated molecules, 298.15 K, from a machine-learned potential, ±0.02 eV)**

CC(C)CC(O)CC(C)C:

bond: radicals formed; bond dissociation enthalpy (eV)
- O-H: CC(C)CC([O])CC(C)C + hydrogen atom, [H]; 4.582
- C-H: [CH2]C(C)CC(O)CC(C)C + hydrogen atom, [H]; 4.415
- C-H: CC(C)[CH]C(O)CC(C)C + hydrogen atom, [H]; 4.336
- C-H: C[C](C)CC(O)CC(C)C + hydrogen atom, [H]; 4.153
- C-O: CC(C)C[CH]CC(C)C + hydroxyl radical, [OH]; 4.112
- C-H: CC(C)C[C](O)CC(C)C + hydrogen atom, [H]; 4.041
- C-C: methyl radical, [CH3] + C[CH]CC(O)CC(C)C; 3.820
- C-C: isopropyl radical, C[CH]C + [CH2]C(O)CC(C)C; 3.803
- C-C: [CH2]C(C)C + CC(C)C[CH]O; 3.725

CC(C)CC(O)CC=O:

- O-H: CC(C)CC([O])CC=O + hydrogen atom, [H]; 4.732
- C-H: [CH2]C(C)CC(O)CC=O + hydrogen atom, [H]; 4.433
- C-H: CC(C)[CH]C(O)CC=O + hydrogen atom, [H]; 4.349
- C-O: CC(C)C[CH]CC=O + hydroxyl radical, [OH]; 4.227
- C-H: C[C](C)CC(O)CC=O + hydrogen atom, [H]; 4.194
- C-H: CC(C)C[C](O)CC=O + hydrogen atom, [H]; 4.057
- C-H: CC(C)CC(O)[CH]C=O + hydrogen atom, [H]; 4.025
- C-H: CC(C)CC(O)C[C]=O + hydrogen atom, [H]; 3.900
- C-C: isopropyl radical, C[CH]C + [CH2]C(O)CC=O; 3.848
- C-C: methyl radical, [CH3] + C[CH]CC(O)CC=O; 3.835
- C-C: [CH2]C(C)C + O=CC[CH]O; 3.759
- C-C: [CH2]C(O)CC(C)C + formyl radical, [CH]=O; 3.739
- C-C: CC(C)C[CH]O + [CH2]C=O; 3.547

CC(C)CC(O)CF:

- C-F: [CH2]C(O)CC(C)C + fluorine atom, [F]; 4.955
- O-H: CC(C)CC([O])CF + hydrogen atom, [H]; 4.690
- C-H: [CH2]C(C)CC(O)CF + hydrogen atom, [H]; 4.413
- C-H: CC(C)CC(O)[CH]F + hydrogen atom, [H]; 4.409
- C-H: CC(C)[CH]C(O)CF + hydrogen atom, [H]; 4.371
- C-H: C[C](C)CC(O)CF + hydrogen atom, [H]; 4.201
- C-O: CC(C)C[CH]CF + hydroxyl radical, [OH]; 4.193
- C-H: CC(C)C[C](O)CF + hydrogen atom, [H]; 4.085
- C-C: CC(C)C[CH]O + [CH2]F; 3.887
- C-C: isopropyl radical, C[CH]C + [CH2]C(O)CF; 3.840
- C-C: methyl radical, [CH3] + C[CH]CC(O)CF; 3.828
- C-C: [CH2]C(C)C + O[CH]CF; 3.771

CC(C)CC(O)CN:

- O-H: CC(C)CC([O])CN + hydrogen atom, [H]; 4.699
- C-H: [CH2]C(C)CC(O)CN + hydrogen atom, [H]; 4.410
- N-H: CC(C)CC(O)C[NH] + hydrogen atom, [H]; 4.383
- C-H: CC(C)[CH]C(O)CN + hydrogen atom, [H]; 4.353
- C-O: CC(C)C[CH]CN + hydroxyl radical, [OH]; 4.275
- C-H: C[C](C)CC(O)CN + hydrogen atom, [H]; 4.195
- C-H: CC(C)CC(O)[CH]N + hydrogen atom, [H]; 4.069
- C-H: CC(C)C[C](O)CN + hydrogen atom, [H]; 4.012
- C-N: [CH2]C(O)CC(C)C + amino radical, [NH2]; 3.856
- C-C: isopropyl radical, C[CH]C + [CH2]C(O)CN; 3.838
- C-C: methyl radical, [CH3] + C[CH]CC(O)CN; 3.831
- C-C: [CH2]C(C)C + NC[CH]O; 3.715
- C-C: CC(C)C[CH]O + [CH2]N; 3.558

CC(C)CC(O)CS:

- O-H: CC(C)CC([O])CS + hydrogen atom, [H]; 4.671
- C-H: [CH2]C(C)CC(O)CS + hydrogen atom, [H]; 4.410
- C-H: CC(C)[CH]C(O)CS + hydrogen atom, [H]; 4.354
- C-H: C[C](C)CC(O)CS + hydrogen atom, [H]; 4.193
- C-O: CC(C)C[CH]CS + hydroxyl radical, [OH]; 4.182
- C-H: CC(C)CC(O)[CH]S + hydrogen atom, [H]; 4.180
- C-H: CC(C)C[C](O)CS + hydrogen atom, [H]; 4.036
- C-C: isopropyl radical, C[CH]C + [CH2]C(O)CS; 3.844
- C-C: methyl radical, [CH3] + C[CH]CC(O)CS; 3.828
- S-H: CC(C)CC(O)C[S] + hydrogen atom, [H]; 3.785
- C-C: [CH2]C(C)C + O[CH]CS; 3.733
- C-C: CC(C)C[CH]O + [CH2]S; 3.575
- C-S: [CH2]C(O)CC(C)C + sulfanyl radical, [SH]; 3.353

CC(C)CC(O)CS(C)(=O)=O:

- O-H: CC(C)CC([O])CS(C)(=O)=O + hydrogen atom, [H]; 4.695
- C-H: [CH2]S(=O)(=O)CC(O)CC(C)C + hydrogen atom, [H]; 4.552
- C-H: [CH2]C(C)CC(O)CS(C)(=O)=O + hydrogen atom, [H]; 4.438
- C-H: CC(C)CC(O)[CH]S(C)(=O)=O + hydrogen atom, [H]; 4.403
- C-H: CC(C)[CH]C(O)CS(C)(=O)=O + hydrogen atom, [H]; 4.367
- C-H: C[C](C)CC(O)CS(C)(=O)=O + hydrogen atom, [H]; 4.202
- C-O: CC(C)C[CH]CS(C)(=O)=O + hydroxyl radical, [OH]; 4.141
- C-C: CC(C)C[CH]O + [CH2]S(C)(=O)=O; 3.984
- C-H: CC(C)C[C](O)CS(C)(=O)=O + hydrogen atom, [H]; 3.954
- C-C: isopropyl radical, C[CH]C + [CH2]C(O)CS(C)(=O)=O; 3.871
- C-C: methyl radical, [CH3] + C[CH]CC(O)CS(C)(=O)=O; 3.843
- C-C: [CH2]C(C)C + CS(=O)(=O)C[CH]O; 3.658
- C-S: [CH2]C(O)CC(C)C + C[S](=O)=O; 3.246
- C-S: CC(C)CC(O)C[S](=O)=O + methyl radical, [CH3]; 3.135

CC(C)CC(O)Cc1ccccc1:

- C-H: CC(C)CC(O)Cc1cc[c]cc1 + hydrogen atom, [H]; 4.898
- C-H: CC(C)CC(O)Cc1[c]cccc1 + hydrogen atom, [H]; 4.886
- C-H: CC(C)CC(O)Cc1c[c]ccc1 + hydrogen atom, [H]; 4.882
- O-H: CC(C)CC([O])Cc1ccccc1 + hydrogen atom, [H]; 4.648
- C-C: [CH2]C(O)CC(C)C + phenyl radical, [c]1ccccc1; 4.545
- C-H: [CH2]C(C)CC(O)Cc1ccccc1 + hydrogen atom, [H]; 4.414
- C-H: CC(C)[CH]C(O)Cc1ccccc1 + hydrogen atom, [H]; 4.351
- C-H: C[C](C)CC(O)Cc1ccccc1 + hydrogen atom, [H]; 4.215
- C-O: CC(C)C[CH]Cc1ccccc1 + hydroxyl radical, [OH]; 4.199
- C-H: CC(C)C[C](O)Cc1ccccc1 + hydrogen atom, [H]; 4.073
- C-H: CC(C)CC(O)[CH]c1ccccc1 + hydrogen atom, [H]; 3.920
- C-C: isopropyl radical, C[CH]C + [CH2]C(O)Cc1ccccc1; 3.846
- C-C: methyl radical, [CH3] + C[CH]CC(O)Cc1ccccc1; 3.833
- C-C: [CH2]C(C)C + O[CH]Cc1ccccc1; 3.783
- C-C: CC(C)C[CH]O + benzyl radical, [CH2]c1ccccc1; 3.295

CC(O)CC(=O)N=[N+]=[N-]:

- O-H: CC([O])CC(=O)N=[N+]=[N-] + hydrogen atom, [H]; 4.709
- C-H: [CH2]C(O)CC(=O)N=[N+]=[N-] + hydrogen atom, [H]; 4.465
- C-O: C[CH]CC(=O)N=[N+]=[N-] + hydroxyl radical, [OH]; 4.242
- C-H: CC(O)[CH]C(=O)N=[N+]=[N-] + hydrogen atom, [H]; 4.148
- C-H: C[C](O)CC(=O)N=[N+]=[N-] + hydrogen atom, [H]; 4.074
- C-C: [CH2]C(C)O + [N-]=[N+]=N[C]=O; 4.026
- C-C: methyl radical, [CH3] + [N-]=[N+]=NC(=O)C[CH]O; 3.793
- C-C: C[CH]O + [CH2]C(=O)N=[N+]=[N-]; 3.648
- C-N: CC(O)C[C]=O + [N]=[N+]=[N-]; 3.434